## Bonds broken and formed (computed, isolated molecules, 298.15 K, bond dissociation enthalpies in kcal/mol, ±0.5 kcal/mol)

CC(=O)OCC(=O)OCC(N)=O + hydrogen, [H][H] → acetic acid, CC(=O)O + CC(=O)OCC(N)=O
Broken: O-C in CC(=O)OCC(=O)OCC(N)=O 85.0, H-H in hydrogen, [H][H] 104.1
Formed: O-H in acetic acid, CC(=O)O 109.3, C-H in CC(=O)OCC(N)=O 98.7
ΔH = 189.1 - 208.0 = -18.9 kcal/mol